**Calculated conformers (gas phase, atoms numbered as in the SMILES, hydrogens last, machine-learned potential, ±0.004 eV)**

COc1ccoc1N(C[C@]12CCS[C@@H]1CCC[C@H]2O)C(N)=O

conformer	shape	energy above the lowest (eV)
1	C1-O2-C3-C4 2°; O6-C7-N8-C9 -124°; C7-N8-C9-C10 93°; N8-C9-C10-C11 -57°; C17-C18-O19-H42 -52°; C9 on C10 axial; C11 on C10 equatorial; S13 on C14 equatorial; O19 on C18 axial	0.000
2	C1-O2-C3-C4 125°; O6-C7-N8-C9 -41°; C7-N8-C9-C10 -95°; N8-C9-C10-C11 -66°; C17-C18-O19-H42 -174°; C9 on C10 axial; C11 on C10 equatorial; S13 on C14 equatorial; O19 on C18 axial	0.064
3	C1-O2-C3-C4 3°; O6-C7-N8-C9 -122°; C7-N8-C9-C10 131°; N8-C9-C10-C11 -28°; C17-C18-O19-H42 -160°; hydrogen bond O19-H···O22 2.24 Å	0.294
4	C1-O2-C3-C4 56°; O6-C7-N8-C9 -134°; C7-N8-C9-C10 122°; N8-C9-C10-C11 -28°; C17-C18-O19-H42 -159°; hydrogen bond O19-H···O22 2.26 Å	0.303
5	C1-O2-C3-C4 -31°; O6-C7-N8-C9 136°; C7-N8-C9-C10 -99°; N8-C9-C10-C11 -175°; C17-C18-O19-H42 -157°	0.368

C#C[C@H](C[C@H](CC)Oc1cc(C)c(C(N)=O)cn1)C(C)(C)C

conformer	shape	energy above the lowest (eV)
1	C2-C3-C4-C5 63°; C3-C4-C5-C6 -178°; C4-C5-C6-C7 -179°; C4-C5-O8-C9 -131°; C5-O8-C9-C10 175°	0.000
2	C2-C3-C4-C5 89°; C3-C4-C5-C6 -69°; C4-C5-C6-C7 -60°; C4-C5-O8-C9 -79°; C5-O8-C9-C10 179°	0.049
3	C2-C3-C4-C5 67°; C3-C4-C5-C6 -175°; C4-C5-C6-C7 -179°; C4-C5-O8-C9 -132°; C5-O8-C9-C10 180°	0.090
4	C2-C3-C4-C5 64°; C3-C4-C5-C6 176°; C4-C5-C6-C7 69°; C4-C5-O8-C9 59°; C5-O8-C9-C10 -173°	0.094
5	C2-C3-C4-C5 64°; C3-C4-C5-C6 175°; C4-C5-C6-C7 -179°; C4-C5-O8-C9 59°; C5-O8-C9-C10 -175°	0.146

C#C[C@H](C[C@@H](CC)Oc1cc(C)c(C(N)=O)cn1)C(C)(C)C

conformer	shape	energy above the lowest (eV)
1	C2-C3-C4-C5 51°; C3-C4-C5-C6 56°; C4-C5-C6-C7 55°; C4-C5-O8-C9 80°; C5-O8-C9-C10 -179°	0.000
2	C2-C3-C4-C5 54°; C3-C4-C5-C6 58°; C4-C5-C6-C7 55°; C4-C5-O8-C9 81°; C5-O8-C9-C10 179°	0.000
3	C2-C3-C4-C5 80°; C3-C4-C5-C6 174°; C4-C5-C6-C7 -177°; C4-C5-O8-C9 101°; C5-O8-C9-C10 -180°	0.028
4	C2-C3-C4-C5 73°; C3-C4-C5-C6 166°; C4-C5-C6-C7 -74°; C4-C5-O8-C9 150°; C5-O8-C9-C10 -177°	0.075
5	C2-C3-C4-C5 53°; C3-C4-C5-C6 58°; C4-C5-C6-C7 54°; C4-C5-O8-C9 80°; C5-O8-C9-C10 -179°	0.088

CCSCC(C)C

conformer	shape	energy above the lowest (eV)
1	C1-C2-S3-C4 61°; C2-S3-C4-C5 61°; S3-C4-C5-C6 59°	0.000
2	C1-C2-S3-C4 -172°; C2-S3-C4-C5 -69°; S3-C4-C5-C6 176°	0.008
3	C1-C2-S3-C4 72°; C2-S3-C4-C5 174°; S3-C4-C5-C6 65°	0.021
4	C1-C2-S3-C4 179°; C2-S3-C4-C5 180°; S3-C4-C5-C6 173°	0.026
5	C1-C2-S3-C4 -76°; C2-S3-C4-C5 -101°; S3-C4-C5-C6 63°	0.034

C#CCNS(=O)(=O)CC#C

conformer	shape	energy above the lowest (eV)
1	C2-C3-N4-S5 82°; C3-N4-S5-O6 172°; N4-S5-C8-C9 -58°	0.000
2	C2-C3-N4-S5 -178°; C3-N4-S5-O6 -11°; N4-S5-C8-C9 -58°	0.070
3	C2-C3-N4-S5 -175°; C3-N4-S5-O6 -145°; N4-S5-C8-C9 -57°	0.070
4	C2-C3-N4-S5 -95°; C3-N4-S5-O6 146°; N4-S5-C8-C9 57°	0.078
5	C2-C3-N4-S5 175°; C3-N4-S5-O6 8°; N4-S5-C8-C9 -61°	0.112

O/N=C(/CC(F)F)c1cccs1

conformer	shape	energy above the lowest (eV)
1	H13-O1-N2-C3 178°; N2-C3-C4-C5 -107°; C3-C4-C5-F6 -177°; N2-C3-C8-C9 16°	0.000
2	H13-O1-N2-C3 -178°; N2-C3-C4-C5 87°; C3-C4-C5-F6 -178°; N2-C3-C8-C9 -7°	0.008
3	H13-O1-N2-C3 -178°; N2-C3-C4-C5 -11°; C3-C4-C5-F6 -72°; N2-C3-C8-C9 1°	0.012
4	H13-O1-N2-C3 -178°; N2-C3-C4-C5 97°; C3-C4-C5-F6 60°; N2-C3-C8-C9 -16°	0.074